Geometry, computed (isolated molecules, Å, at the energy minimum):

39
C15H21NO2
C 1.167 -0.634 3.342
H -2.137 -3.596 -2.140
H -1.761 2.083 -1.278
H 2.040 -0.041 3.627
H 0.561 1.630 -3.213
C 0.087 0.306 2.816
H 0.830 -1.138 4.246
H -0.301 0.952 3.603
H 2.320 1.655 -0.849
C -0.364 2.110 -2.902
C -2.471 -1.838 -0.944
H 2.683 0.553 1.177
H 2.597 -1.963 2.414
O -0.391 1.506 0.783
H -0.753 -0.276 2.431
H 0.954 -2.565 2.386
C -0.961 -1.919 -2.787
C 1.370 -1.110 0.849
C 1.671 0.382 0.806
H 0.341 -1.268 0.513
C -1.887 -2.558 -1.975
C 0.186 1.830 -0.487
O -2.670 0.177 0.263
H -3.185 -2.282 -0.265
C 1.484 1.011 -0.584
H -0.194 3.183 -2.812
H 1.119 2.055 2.069
H 0.411 2.902 -0.494
C -1.203 0.078 -1.665
C 0.660 1.139 1.680
H -2.003 0.808 0.586
N -0.634 -0.633 -2.643
C 1.558 -1.664 2.269
H -1.099 1.938 -3.686
C -2.110 -0.509 -0.765
H 2.007 -1.643 0.142
C -0.852 1.549 -1.573
H -0.468 -2.449 -3.591
H 1.400 0.241 -1.351

Structure: C[C@@H](c1ncccc1O)[C@@H]1C[C@@H]2CCCC[C@@H]2O1

39
C15H21NO2
H 1.294 2.747 -0.668
C -0.434 -3.154 -0.141
C -0.869 -0.693 -1.791
C -1.179 1.389 -0.770
C 0.543 2.789 -2.680
C 1.984 -2.641 3.060
H -0.259 3.279 -3.241
C -0.107 -0.695 -0.464
C 0.702 -0.867 4.005
H -1.877 -1.087 -1.641
C 0.385 1.276 -2.768
H -0.886 3.112 0.453
H 0.643 4.309 -1.141
H -1.648 3.430 -1.097
H 2.294 -1.878 5.043
H 1.226 0.812 -2.246
H 0.458 -0.170 4.794
C 1.715 -1.805 4.134
O -0.973 0.135 2.672
C 0.489 3.233 -1.224
H 0.433 0.936 -3.804
H -0.938 0.427 1.741
H -0.373 -1.298 -2.548
O -0.342 0.613 0.107
H 1.484 3.093 -3.140
H 0.971 -0.782 -0.632
H -1.572 -1.583 0.787
C -0.925 0.790 -2.148
H -2.226 1.215 -0.491
C -0.529 -1.784 0.520
H -1.125 -3.223 -0.980
N 1.284 -2.615 1.924
H -1.758 1.020 -2.815
C -0.004 -0.806 2.812
H 0.577 -3.342 -0.496
H 2.781 -3.371 3.113
C -0.853 2.860 -0.608
C 0.290 -1.732 1.797
H -0.675 -3.938 0.573

Structure: C[C@@H](c1ncccc1O)[C@H]1C[C@@H]2CCCC[C@@H]2O1

39
C17H17N3O2
O -1.251 -3.172 -1.278
C 0.892 -2.831 -0.315
H 1.428 -2.809 0.634
C 0.948 0.932 -1.115
C -2.770 2.188 2.276
C -0.529 -3.319 -0.064
C 0.816 -0.281 -0.360
O -2.149 -0.530 -0.019
H 1.637 0.120 2.979
H -3.581 2.817 2.611
H 0.744 2.414 0.475
H 0.997 4.311 -1.087
H -1.006 -2.740 0.729
C 1.170 0.875 -2.510
C 1.277 -0.378 -3.159
C 1.031 3.291 -1.440
C 1.181 -1.520 -2.422
N 1.219 3.167 -2.777
C -2.971 1.217 1.309
H -0.501 -4.366 0.250
H -1.342 -0.782 -0.487
C -1.495 2.342 2.801
C -1.898 0.434 0.909
H -1.289 3.093 3.552
C 0.890 2.233 -0.579
C 0.959 -1.491 -1.015
H 2.607 -0.571 1.661
H -2.185 -3.292 -1.095
H 1.438 -0.388 -4.227
C 1.820 0.141 1.908
H 2.170 1.138 1.652
N -0.459 1.591 2.422
H 1.261 -2.484 -2.905
C 0.552 -0.227 1.137
H -3.936 1.053 0.851
N 1.292 1.979 -3.302
H 1.397 -3.561 -0.946
C -0.641 0.643 1.501
H 0.274 -1.235 1.446

Structure: C[C@@H](c1ncccc1O)c1c(CCO)ccc2nnccc12

49
C17H26N4O2
C 0.689 -5.825 1.130
C -0.650 2.474 0.446
H 0.131 -1.906 -1.243
H 0.451 2.605 2.301
H -1.930 2.459 -2.076
N 1.627 4.359 -2.579
C 1.658 -4.916 1.529
O 0.203 3.126 -0.462
C -0.592 0.953 0.306
H -0.559 3.997 1.957
H 3.078 -1.861 -0.428
H 1.632 4.700 -1.626
H 1.021 1.774 -1.775
N -1.624 2.356 2.691
N 1.745 -3.693 1.011
C 0.418 3.573 -2.781
H 1.472 -1.052 1.342
H -0.437 4.252 -2.762
H 0.454 3.123 -3.775
C 0.841 -3.372 0.076
C -1.122 1.727 -2.007
H -2.394 3.008 2.677
H -2.514 0.721 -0.668
H -0.596 -1.763 2.223
C -0.198 -5.390 0.159
C -2.113 1.004 2.309
H 0.629 -6.816 1.554
C -1.454 0.663 -0.927
C -0.696 -1.135 1.340
C 0.662 -0.972 0.613
H -1.264 -0.340 -1.299
H -2.422 0.477 3.212
H 2.389 -5.172 2.286
H -0.093 0.603 2.284
H -2.978 1.045 1.637
H 2.316 -0.718 -1.544
H -1.453 -1.568 0.685
N -0.136 -4.168 -0.373
C -0.511 2.912 1.889
H -0.987 -6.034 -0.209
H -1.692 2.726 0.193
C 0.187 2.481 -1.753
H -1.046 1.258 -2.989
C 0.925 -1.984 -0.500
C -0.940 0.329 1.646
H 2.441 3.763 -2.667
C 2.279 -1.734 -1.157
O 0.706 0.381 0.086
H 2.447 -2.430 -1.978

Structure: C[C@@H](c1ncccn1)[C@@H]1C[C@@H]2CNC[C@H]3O[C@H](CN)CC[C@]23O1

49
C17H26N4O2
C 1.908 1.693 2.452
H -1.491 5.193 3.100
H -2.900 4.223 4.946
N -0.570 3.407 2.666
H -2.619 1.766 5.412
C 0.466 1.268 2.192
N -1.204 1.498 3.943
H -1.692 0.256 1.122
C -2.051 2.262 4.635
H 0.332 -3.828 -4.003
H -2.162 1.582 -2.307
C -2.208 3.615 4.384
C 0.207 -0.453 -0.794
C 0.758 0.273 -3.184
H 0.320 2.384 0.374
H 1.173 -3.592 0.333
H -1.978 1.800 0.317
H 1.329 1.181 -2.939
O 0.693 -2.035 -2.541
C -1.307 0.942 0.365
H -0.077 -1.558 1.036
H 2.156 -2.162 0.074
H 1.167 -5.136 -1.531
C -1.146 1.225 -2.137
C 1.344 -3.030 -1.747
H 2.067 -0.686 -1.814
C -0.495 2.108 2.987
H 2.165 1.572 3.504
H 0.234 -5.433 -3.744
H 2.043 2.740 2.182
C 1.003 -0.732 -2.078
H -0.811 1.133 -4.144
C -1.428 4.146 3.367
O 0.985 0.492 -0.044
N 0.753 -4.600 -3.503
C -1.150 0.237 -0.980
C 0.049 -1.775 -0.024
H 2.583 1.086 1.853
C 0.658 -4.337 -2.072
C 1.252 -2.676 -0.256
H 1.149 -0.142 -4.112
H 0.321 0.234 2.510
N -0.662 0.553 -3.331
H -0.374 -4.282 -1.699
H -1.928 -0.502 -1.164
H -0.524 2.097 -1.875
H 2.391 -3.091 -2.067
H -0.854 -2.280 -0.370
C 0.126 1.361 0.706

Structure: C[C@@H](c1ncccn1)[C@@H]1C[C@H]2CNC[C@@H]3O[C@H](CN)CC[C@]23O1

31
C11H16N2O2
H -0.311 -1.139 -1.649
C 0.641 0.448 0.529
H 3.223 0.952 -0.317
C 1.269 0.147 -0.868
O 0.502 -2.197 1.888
C -0.842 0.172 0.556
C -2.944 0.901 -0.015
C 0.899 1.871 1.027
H 1.416 2.191 -1.606
H 1.394 0.954 -2.858
O -1.508 -3.016 2.336
H 1.105 -0.251 1.217
H -3.554 1.659 -0.488
H -0.100 1.390 -2.019
H -2.415 -2.725 2.129
H 0.379 2.606 0.418
H 1.287 -1.458 -2.311
H -4.592 -0.368 0.584
H 1.964 2.094 1.015
C 0.750 -1.190 -1.400
H 3.025 -0.774 0.013
H 0.899 -1.988 -0.672
C 2.783 0.026 -0.687
H 3.255 -0.203 -1.643
C -0.693 -2.098 1.815
N -2.763 -1.138 1.149
H 0.550 1.977 2.054
C 0.971 1.239 -1.894
N -1.631 1.097 -0.013
C -3.522 -0.217 0.572
C -1.436 -0.964 1.139

Structure: C[C@@H](c1nccnc1C(=O)O)C(C)(C)C